Conformers (computed, gas phase, atoms numbered as in the SMILES, hydrogens last, from a machine-learned potential, ±0.1 kcal/mol)

**C1C[C@@H]2CC[C@@]2(CS[C@@H]2CN[C@@H]3OCO[C@@H]3C2)N1**

{"conformer": "1", "shape": "C5-C6-C7-S8 80°; C6-C7-S8-C9 144°; C7-S8-C9-C10 61°", "delta_e_kcal_per_mol": 0.00}
{"conformer": "2", "shape": "C5-C6-C7-S8 100°; C6-C7-S8-C9 -68°; C7-S8-C9-C10 -152°", "delta_e_kcal_per_mol": 0.71}
{"conformer": "3", "shape": "C5-C6-C7-S8 80°; C6-C7-S8-C9 177°; C7-S8-C9-C10 -65°", "delta_e_kcal_per_mol": 1.66}
{"conformer": "4", "shape": "C5-C6-C7-S8 60°; C6-C7-S8-C9 79°; C7-S8-C9-C10 44°; S8 on C9 equatorial; O13 on C12 axial; O15 on C16 equatorial", "delta_e_kcal_per_mol": 1.81}
{"conformer": "5", "shape": "C5-C6-C7-S8 100°; C6-C7-S8-C9 -67°; C7-S8-C9-C10 -153°", "delta_e_kcal_per_mol": 3.18}

**O=C(O)[C@H]1NC(=O)[C@@H]1S**

{"conformer": "1", "shape": "O1-C2-O3-H10 0°; O1-C2-C4-N5 -2°; C6-C8-S9-H14 -38°", "delta_e_kcal_per_mol": 0.00}
{"conformer": "2", "shape": "O1-C2-O3-H10 -1°; O1-C2-C4-N5 1°; C6-C8-S9-H14 43°", "delta_e_kcal_per_mol": 0.23}
{"conformer": "3", "shape": "O1-C2-O3-H10 0°; O1-C2-C4-N5 3°; C6-C8-S9-H14 -180°", "delta_e_kcal_per_mol": 0.49}
{"conformer": "4", "shape": "O1-C2-O3-H10 0°; O1-C2-C4-N5 -131°; C6-C8-S9-H14 40°", "delta_e_kcal_per_mol": 1.19}
{"conformer": "5", "shape": "O1-C2-O3-H10 0°; O1-C2-C4-N5 -166°; C6-C8-S9-H14 40°", "delta_e_kcal_per_mol": 1.35}

14
O=C(O)[C@H]1NC(=O)[C@@H]1S conformer 1, 0.00 kcal/mol
O 1.380 -1.973 -0.541
C 0.981 -0.924 -0.970
O 1.591 -0.229 -1.944
C -0.251 -0.205 -0.485
N -0.980 -0.909 0.553
C -0.705 -0.008 1.556
O -0.959 0.022 2.724
C 0.033 0.919 0.564
S -0.618 2.564 0.297
H 2.376 -0.731 -2.196
H -0.852 0.127 -1.329
H -1.176 -1.895 0.627
H 1.088 1.028 0.808
H -1.909 2.212 0.338

14
O=C(O)[C@H]1NC(=O)[C@@H]1S conformer 2, 0.23 kcal/mol
O -0.534 1.783 1.716
C -0.265 0.622 1.580
O 0.327 -0.131 2.523
C -0.533 -0.196 0.343
N -1.148 0.538 -0.744
C -0.104 0.404 -1.615
O 0.090 0.756 -2.743
C 0.705 -0.400 -0.579
S 1.043 -2.105 -1.050
H 0.484 0.443 3.284
H -1.035 -1.126 0.611
H -1.981 1.102 -0.777
H 1.598 0.115 -0.232
H 1.353 -1.805 -2.318

14
O=C(O)[C@H]1NC(=O)[C@@H]1S conformer 3, 0.49 kcal/mol
O 0.201 1.383 2.029
C -0.083 1.331 0.863
O -0.981 2.139 0.272
C 0.498 0.363 -0.132
N 1.414 -0.606 0.437
C 0.633 -1.705 0.186
O 0.752 -2.872 0.417
C -0.442 -0.827 -0.499
S -0.697 -1.227 -2.228
H -1.318 2.731 0.957
H 0.877 0.898 -1.001
H 2.163 -0.478 1.097
H -1.380 -0.828 0.052
H -1.636 -0.300 -2.449

14
O=C(O)[C@H]1NC(=O)[C@@H]1S conformer 4, 1.19 kcal/mol
O -0.372 1.890 1.598
C -0.925 1.274 0.729
O -2.014 1.715 0.074
C -0.527 -0.099 0.247
N -0.406 -0.224 -1.204
C 0.904 -0.625 -1.184
O 1.664 -1.006 -2.028
C 0.977 -0.442 0.344
S 1.361 -1.970 1.218
H -2.228 2.585 0.436
H -1.179 -0.844 0.706
H -1.104 -0.259 -1.928
H 1.590 0.391 0.678
H 2.258 -2.387 0.315

**COC(=O)c1ccc(Oc2cocc2Cc2ccccc2)cn1**

{"conformer": "1", "shape": "C1-O2-C3-O4 0°; O2-C3-C5-C6 12°; C7-C8-O9-C10 21°; C8-O9-C10-C11 -108°; C13-C14-C15-C16 106°", "delta_e_kcal_per_mol": 0.00}
{"conformer": "2", "shape": "C1-O2-C3-O4 0°; O2-C3-C5-C6 -179°; C7-C8-O9-C10 157°; C8-O9-C10-C11 135°; C13-C14-C15-C16 139°", "delta_e_kcal_per_mol": 0.06}
{"conformer": "3", "shape": "C1-O2-C3-O4 0°; O2-C3-C5-C6 180°; C7-C8-O9-C10 -21°; C8-O9-C10-C11 126°; C13-C14-C15-C16 129°", "delta_e_kcal_per_mol": 0.11}
{"conformer": "4", "shape": "C1-O2-C3-O4 0°; O2-C3-C5-C6 -179°; C7-C8-O9-C10 170°; C8-O9-C10-C11 113°; C13-C14-C15-C16 0°", "delta_e_kcal_per_mol": 1.22}

**c1cc(CCCC2CC2)ccn1**

{"conformer": "1", "shape": "C2-C3-C4-C5 106°; C3-C4-C5-C6 -63°; C4-C5-C6-C7 -179°; C5-C6-C7-C8 -155°", "delta_e_kcal_per_mol": 0.00}
{"conformer": "2", "shape": "C2-C3-C4-C5 89°; C3-C4-C5-C6 179°; C4-C5-C6-C7 -179°; C5-C6-C7-C8 -154°", "delta_e_kcal_per_mol": 0.18}
{"conformer": "3", "shape": "C2-C3-C4-C5 107°; C3-C4-C5-C6 -63°; C4-C5-C6-C7 -177°; C5-C6-C7-C8 82°", "delta_e_kcal_per_mol": 0.21}
{"conformer": "4", "shape": "C2-C3-C4-C5 71°; C3-C4-C5-C6 62°; C4-C5-C6-C7 63°; C5-C6-C7-C8 77°", "delta_e_kcal_per_mol": 0.36}
{"conformer": "5", "shape": "C2-C3-C4-C5 86°; C3-C4-C5-C6 178°; C4-C5-C6-C7 64°; C5-C6-C7-C8 79°", "delta_e_kcal_per_mol": 0.46}

**CSC[P@@](C)[C@@H]1[C@@H](/C=N/O)[C@H](C(F)F)C[C@@H]1C**

{"conformer": "1", "shape": "C1-S2-C3-P4 73°; S2-C3-P4-C5 78°; C3-P4-C6-C7 -74°; C6-C7-C8-N9 -126°; C8-N9-O10-H29 -180°", "delta_e_kcal_per_mol": 0.00}
{"conformer": "2", "shape": "C1-S2-C3-P4 73°; S2-C3-P4-C5 74°; C3-P4-C6-C7 175°; C6-C7-C8-N9 112°; C8-N9-O10-H29 180°", "delta_e_kcal_per_mol": 0.54}
{"conformer": "3", "shape": "C1-S2-C3-P4 169°; S2-C3-P4-C5 -167°; C3-P4-C6-C7 -69°; C6-C7-C8-N9 -119°; C8-N9-O10-H29 176°", "delta_e_kcal_per_mol": 0.86}
{"conformer": "4", "shape": "C1-S2-C3-P4 73°; S2-C3-P4-C5 76°; C3-P4-C6-C7 -156°; C6-C7-C8-N9 -4°; C8-N9-O10-H29 180°", "delta_e_kcal_per_mol": 0.86}
{"conformer": "5", "shape": "C1-S2-C3-P4 178°; S2-C3-P4-C5 -56°; C3-P4-C6-C7 176°; C6-C7-C8-N9 20°; C8-N9-O10-H29 179°", "delta_e_kcal_per_mol": 1.22}

**CSC[P@@](C)[C@@H]1[C@H](/C=N/O)[C@@H](C(F)F)C[C@H]1C**

{"conformer": "1", "shape": "C1-S2-C3-P4 -179°; S2-C3-P4-C5 -56°; C3-P4-C6-C7 -161°; C6-C7-C8-N9 128°; C8-N9-O10-H29 180°", "delta_e_kcal_per_mol": 0.00}
{"conformer": "2", "shape": "C1-S2-C3-P4 74°; S2-C3-P4-C5 76°; C3-P4-C6-C7 -154°; C6-C7-C8-N9 125°; C8-N9-O10-H29 -180°", "delta_e_kcal_per_mol": 0.48}
{"conformer": "3", "shape": "C1-S2-C3-P4 177°; S2-C3-P4-C5 -59°; C3-P4-C6-C7 174°; C6-C7-C8-N9 -107°; C8-N9-O10-H29 177°", "delta_e_kcal_per_mol": 1.48}
{"conformer": "4", "shape": "C1-S2-C3-P4 -71°; S2-C3-P4-C5 169°; C3-P4-C6-C7 -166°; C6-C7-C8-N9 123°; C8-N9-O10-H29 -180°", "delta_e_kcal_per_mol": 1.82}
{"conformer": "5", "shape": "C1-S2-C3-P4 -172°; S2-C3-P4-C5 76°; C3-P4-C6-C7 -43°; C6-C7-C8-N9 123°; C8-N9-O10-H29 -180°", "delta_e_kcal_per_mol": 2.44}